## Calculated reaction enthalpies from bond strengths (isolated molecules, 298.15 K, bond dissociation enthalpies in kcal/mol, ±0.6 kcal/mol)

CC(=O)OC1CCCCC1S(C)(=O)=O + O → CO + CS(=O)(=O)C1CCCCC1OC=O; broken C-C in CC(=O)OC1CCCCC1S(C)(=O)=O 95.2, O-H in O 118.6; formed C-O in CO 91.8, C-H in CS(=O)(=O)C1CCCCC1OC=O 98.7; ΔH 213.8 - 190.5 = 23.3 kcal/mol